Computed bond strengths (isolated molecules, 298.15 K, ±0.5 kcal/mol)

CC(CCl)C(=O)O

| bond | radicals formed | bond dissociation enthalpy (kcal/mol) |
| --- | --- | --- |
| O-H | CC(CCl)C([O])=O + [H] | 110.1 |
| C-O | CC([C]=O)CCl + [OH] | 109.3 |
| C-H | [CH2]C(CCl)C(=O)O + [H] | 102.5 |
| C-H | CC([CH]Cl)C(=O)O + [H] | 98.3 |
| C-H | C[C](CCl)C(=O)O + [H] | 90.8 |
| C-C | C[CH]CCl + O=[C]O | 89.0 |
| C-Cl | [CH2]C(C)C(=O)O + [Cl] | 84.7 |
| C-C | [CH3] + O=C(O)[CH]CCl | 84.3 |
| C-C | C[CH]C(=O)O + [CH2]Cl | 80.3 |

CC(CN)C(=O)O

| bond | radicals formed | bond dissociation enthalpy (kcal/mol) |
| --- | --- | --- |
| O-H | CC(CN)C([O])=O + [H] | 110.5 |
| C-O | CC([C]=O)CN + [OH] | 110.1 |
| C-H | [CH2]C(CN)C(=O)O + [H] | 102.0 |
| N-H | CC(C[NH])C(=O)O + [H] | 101.4 |
| C-C | C[CH]CN + O=[C]O | 93.4 |
| C-H | CC([CH]N)C(=O)O + [H] | 93.1 |
| C-H | C[C](CN)C(=O)O + [H] | 92.4 |
| C-N | [CH2]C(C)C(=O)O + [NH2] | 87.8 |
| C-C | [CH3] + NC[CH]C(=O)O | 84.7 |
| C-C | C[CH]C(=O)O + [CH2]N | 76.4 |

CC(CP(C)C)C(=O)O

| bond | radicals formed | bond dissociation enthalpy (kcal/mol) |
| --- | --- | --- |
| O-H | CC(CP(C)C)C([O])=O + [H] | 109.3 |
| C-O | CC([C]=O)CP(C)C + [OH] | 109.0 |
| C-H | [CH2]C(CP(C)C)C(=O)O + [H] | 102.3 |
| C-H | [CH2]P(C)CC(C)C(=O)O + [H] | 98.1 |
| C-H | CC([CH]P(C)C)C(=O)O + [H] | 95.1 |
| C-C | C[CH]CP(C)C + O=[C]O | 89.1 |
| C-H | C[C](CP(C)C)C(=O)O + [H] | 87.1 |
| C-C | [CH3] + CP(C)C[CH]C(=O)O | 79.5 |
| C-C | C[CH]C(=O)O + [CH2]P(C)C | 76.1 |
| C-P | C[P]CC(C)C(=O)O + [CH3] | 74.1 |
| C-P | [CH2]C(C)C(=O)O + C[P]C | 72.8 |

CC(Cl)C(=O)O

| bond | radicals formed | bond dissociation enthalpy (kcal/mol) |
| --- | --- | --- |
| O-H | CC(Cl)C([O])=O + [H] | 109.9 |
| C-O | CC(Cl)[C]=O + [OH] | 107.9 |
| C-H | [CH2]C(Cl)C(=O)O + [H] | 101.8 |
| C-H | C[C](Cl)C(=O)O + [H] | 88.5 |
| C-C | C[CH]Cl + O=[C]O | 86.1 |
| C-C | [CH3] + O=C(O)[CH]Cl | 82.7 |
| C-Cl | C[CH]C(=O)O + [Cl] | 74.0 |

CC(Oc1ccccc1)C(=O)O

| bond | radicals formed | bond dissociation enthalpy (kcal/mol) |
| --- | --- | --- |
| C-H | CC(Oc1cc[c]cc1)C(=O)O + [H] | 113.7 |
| C-H | CC(Oc1c[c]ccc1)C(=O)O + [H] | 112.6 |
| C-H | CC(Oc1[c]cccc1)C(=O)O + [H] | 112.5 |
| O-H | CC(Oc1ccccc1)C([O])=O + [H] | 110.3 |
| C-O | CC([C]=O)Oc1ccccc1 + [OH] | 108.4 |
| C-H | [CH2]C(Oc1ccccc1)C(=O)O + [H] | 103.4 |
| C-O | CC([O])C(=O)O + [c]1ccccc1 | 101.8 |
| C-H | C[C](Oc1ccccc1)C(=O)O + [H] | 88.4 |
| C-C | C[CH]Oc1ccccc1 + O=[C]O | 86.4 |
| C-C | [CH3] + O=C(O)[CH]Oc1ccccc1 | 80.6 |
| C-O | C[CH]C(=O)O + [O]c1ccccc1 | 58.3 |

CC(S)C(=O)O

| bond | radicals formed | bond dissociation enthalpy (kcal/mol) |
| --- | --- | --- |
| O-H | CC(S)C([O])=O + [H] | 109.3 |
| C-O | CC(S)[C]=O + [OH] | 108.8 |
| C-H | [CH2]C(S)C(=O)O + [H] | 100.9 |
| S-H | CC([S])C(=O)O + [H] | 88.3 |
| C-C | C[CH]S + O=[C]O | 84.8 |
| C-H | C[C](S)C(=O)O + [H] | 82.9 |
| C-C | [CH3] + O=C(O)[CH]S | 74.1 |
| C-S | C[CH]C(=O)O + [SH] | 66.1 |

CCC(C(=O)O)c1ccco1

| bond | radicals formed | bond dissociation enthalpy (kcal/mol) |
| --- | --- | --- |
| C-H | CCC(C(=O)O)c1[c]cco1 + [H] | 120.2 |
| C-H | CCC(C(=O)O)c1c[c]co1 + [H] | 120.0 |
| C-H | CCC(C(=O)O)c1cc[c]o1 + [H] | 119.9 |
| C-O | CCC([C]=O)c1ccco1 + [OH] | 109.0 |
| O-H | CCC(C([O])=O)c1ccco1 + [H] | 108.8 |
| C-C | CC[CH]C(=O)O + [c]1ccco1 | 103.6 |
| C-H | [CH2]CC(C(=O)O)c1ccco1 + [H] | 101.5 |
| C-H | C[CH]C(C(=O)O)c1ccco1 + [H] | 99.7 |
| C-C | [CH3] + [CH2]C(C(=O)O)c1ccco1 | 91.3 |
| C-H | CC[C](C(=O)O)c1ccco1 + [H] | 81.4 |
| C-C | CC[CH]c1ccco1 + O=[C]O | 75.6 |
| C-C | [CH2]C + O=C(O)[CH]c1ccco1 | 67.4 |

CCCC(C(=O)O)C(C)C

| bond | radicals formed | bond dissociation enthalpy (kcal/mol) |
| --- | --- | --- |
| C-O | CCCC([C]=O)C(C)C + [OH] | 109.3 |
| O-H | CCCC(C([O])=O)C(C)C + [H] | 108.8 |
| C-H | [CH2]C(C)C(CCC)C(=O)O + [H] | 101.6 |
| C-H | [CH2]CCC(C(=O)O)C(C)C + [H] | 101.5 |
| C-H | C[CH]CC(C(=O)O)C(C)C + [H] | 98.7 |
| C-H | CC[CH]C(C(=O)O)C(C)C + [H] | 98.5 |
| C-H | CCCC([C](C)C)C(=O)O + [H] | 96.2 |
| C-C | CCC[CH]C(C)C + O=[C]O | 91.4 |
| C-H | CCC[C](C(=O)O)C(C)C + [H] | 91.2 |
| C-C | [CH3] + [CH2]CC(C(=O)O)C(C)C | 89.9 |
| C-C | [CH2]C + [CH2]C(C(=O)O)C(C)C | 89.0 |
| C-C | C[CH]C(CCC)C(=O)O + [CH3] | 88.0 |
| C-C | [CH2]CC + CC(C)[CH]C(=O)O | 82.0 |
| C-C | CCC[CH]C(=O)O + C[CH]C | 80.2 |